Geometry of C#C[C@@H]1C[C@H]1C(=O)O, C6H6O2 (computed, isolated molecules, Å, at the energy minimum):

14
C#C[C@@H]1C[C@H]1C(=O)O
C -1.3224 -1.0011 -0.7312
O -1.1893 -2.2406 -1.2397
C -0.1506 -0.6042 0.0754
H 0.6606 -1.3107 0.1345
C 0.2095 0.8732 0.0317
H 3.7969 1.7962 0.0721
C 2.7703 1.5271 0.0573
C -0.4162 0.2894 1.2584
H -0.4395 1.4730 -0.5898
C 1.6017 1.2316 0.0400
H -1.4490 0.5419 1.4408
O -2.2944 -0.3147 -0.9234
H 0.2156 0.1502 2.1206
H -1.9932 -2.4112 -1.7466

Rotational constants (GHz): 4.985, 1.155, 1.072